**Calculated effects of one substituent (isolated molecules, 298.15 K, from a machine-learned potential, ±0.02 eV)**

Bond dissociation enthalpy

substituent	molecule	product	bond dissociation enthalpy (eV)
acetamido	CC(=O)NCN(C)C(=O)Cc1ccccc1	CC(=O)NCN(C)C(=O)[CH]c1ccccc1 + [H]	3.737
tert-butyl	CN(CC(C)(C)C)C(=O)Cc1ccccc1	CN(CC(C)(C)C)C(=O)[CH]c1ccccc1 + [H]	3.757
ethynyl	C#CCN(C)C(=O)Cc1ccccc1	C#CCN(C)C(=O)[CH]c1ccccc1 + [H]	3.762
ethyl	CCCN(C)C(=O)Cc1ccccc1	CCCN(C)C(=O)[CH]c1ccccc1 + [H]	3.793
phenyl	CN(Cc1ccccc1)C(=O)Cc1ccccc1	CN(Cc1ccccc1)C(=O)[CH]c1ccccc1 + [H]	3.818

substituent	molecule	product	bond dissociation enthalpy (eV)
chloro	CN(CS)C(=O)CCl	C[N]CS + O=[C]CCl	3.964
fluoro	CN(CS)C(=O)CF	C[N]CS + O=[C]CF	3.994
hydroxymethyl	CN(CS)C(=O)CCO	C[N]CS + O=[C]CCO	4.063
cyano	CN(CS)C(=O)CC#N	C[N]CS + N#CC[C]=O	4.077
acetamido	CC(=O)NCC(=O)N(C)CS	CC(=O)NC[C]=O + C[N]CS	4.115

Proton affinity

substituent	molecule	product	proton affinity (eV)
fluoro	C=CC(O)CC(=O)CF	C=CC(O)CC(=[OH+])CF	8.804
bromo	C=CC(O)CC(=O)CBr	C=CC(O)CC(=[OH+])CBr	8.891
H	C=CC(O)CC(C)=O	C=CC(O)CC(C)=[OH+]	9.049
benzyl	C=CC(O)CC(=O)CCc1ccccc1	C=CC(O)CC(=[OH+])CCc1ccccc1	9.247
2-hydroxyethyl	C=CC(O)CC(=O)CCCO	C=CC(O)CC(=[OH+])CCCO	9.443